# Dissociation curves of methanol, CO and acetic acid, CC(=O)O, O···H (computed, isolated molecules, molecules kept rigid in the shapes that they have in contact, zero with the same shapes far apart, ±0.004 eV)

| distance (Å) | energy (eV) |
| --- | --- |
| 1.36 | -0.158 |
| 1.56 | -0.450 |
| 1.76 | -0.513 |
| 1.96 | -0.481 |
| 2.16 | -0.417 |
| 2.46 | -0.314 |
| 2.76 | -0.228 |
| 3.26 | -0.132 |
| 3.76 | -0.078 |
| 4.76 | -0.031 |
| 5.76 | -0.014 |
| 7.76 | -0.004 |